Distorted molecules, computed positions (Å), displacements from the relaxed shape (Å), forces (eV/Å, ±0.009) and work on the way back, half of force times distance (eV). Atoms in the order of the SMILES, hydrogens last

CS(=O)(=O)C[C@H](C(=O)O)C1CCC1:

{"atoms": ["C", "S", "O", "O", "C", "C", "C", "O", "O", "C", "C", "C", "C", "H", "H", "H", "H", "H", "H", "H", "H", "H", "H", "H", "H", "H", "H"],
 "positions": [[2.08, 0.71, 3.02], [1.59, -0.78, 2.1], [2.61, -0.95, 1.17], [1.18, -1.7, 3.14], [0.08, -0.23, 1.28], [0.28, -0.06, -0.18], [1.22, 1.15, -0.56], [1.28, 2.01, 0.2], [1.77, 0.97, -1.72], [-1.11, 0.17, -0.94], [-2.11, -1.09, -0.81], [-2.54, -0.73, -2.29], [-1.19, 0.04, -2.48], [1.27, 0.95, 3.77], [2.16, 1.45, 2.33], [3.01, 0.49, 3.51], [-0.34, 0.65, 1.72], [-0.57, -1.01, 1.45], [0.76, -0.96, -0.62], [2.25, 1.85, -1.84], [-1.56, 1.03, -0.52], [-1.54, -1.99, -0.86], [-2.83, -0.98, -0.06], [-3.28, -0.03, -2.36], [-2.75, -1.48, -2.98], [-0.47, -0.6, -2.82], [-1.18, 0.98, -2.99]],
 "displacements": [[0.02, -0.02, -0.02], [0.01, -0.07, -0.05], [0.02, 0.03, 0.01], [-0.05, 0.02, 0.04], [0.0, 0.02, 0.0], [0.01, 0.01, 0.04], [0.06, 0.04, -0.04], [-0.04, -0.05, -0.01], [0.05, -0.05, 0.01], [-0.03, 0.04, -0.05], [-0.01, -0.05, 0.02], [-0.02, -0.04, -0.02], [-0.01, -0.02, -0.04], [-0.02, -0.01, 0.0], [-0.04, -0.1, -0.01], [0.02, 0.02, -0.02], [-0.03, -0.01, -0.02], [0.04, 0.06, -0.03], [0.01, 0.0, 0.02], [0.01, 0.03, 0.01], [-0.01, -0.01, 0.0], [0.03, 0.01, -0.06], [0.02, 0.04, -0.01], [0.08, -0.04, -0.09], [-0.02, 0.03, -0.03], [-0.06, -0.01, 0.02], [0.0, -0.02, -0.01]],
 "forces": [[-1.87, -2.0, 1.74], [-2.11, 3.07, 4.69], [1.97, -1.47, -2.35], [0.38, -0.5, -1.18], [1.34, 0.12, -0.7], [0.21, 0.36, -3.41], [-3.44, -6.86, -0.16], [1.36, 5.5, 2.82], [1.63, 2.4, -1.19], [1.41, -2.58, 1.26], [0.76, 2.74, -2.6], [2.85, -0.09, 1.16], [-2.24, 0.84, 2.05], [0.94, -0.35, -0.76], [0.38, 2.09, -1.69], [0.26, -0.15, 0.14], [0.07, 0.8, 0.69], [-1.45, -1.63, 0.35], [-0.45, 0.39, 0.32], [-0.32, -1.38, -0.41], [-0.53, 0.82, -0.03], [0.33, -0.97, 0.48], [-0.95, -0.47, 1.05], [-2.35, 1.82, 0.28], [-0.2, -1.45, -0.9], [2.06, -1.47, -0.98], [-0.04, 0.43, -0.67]],
 "work": [[0.02], [0.24], [0.01], [0.04], [0.0], [0.07], [0.24], [0.18], [0.03], [0.1], [0.1], [0.04], [0.04], [0.01], [0.1], [0.0], [0.01], [0.08], [0.0], [0.02], [0.0], [0.01], [0.02], [0.14], [0.01], [0.06], [0.0]]}

Sum of the work: 1.57 eV. Energy above the relaxed shape: 1.56 eV

Nc1ccc(C(=O)CCC(=O)C(F)F)cc1:

{"atoms": ["N", "C", "C", "C", "C", "C", "O", "C", "C", "C", "O", "C", "F", "F", "C", "C", "H", "H", "H", "H", "H", "H", "H", "H", "H", "H", "H"],
 "positions": [[-3.35, -3.23, 2.08], [-2.44, -2.38, 1.49], [-2.53, -2.06, 0.16], [-1.58, -1.23, -0.46], [-0.54, -0.73, 0.21], [0.43, 0.12, -0.43], [0.31, 0.42, -1.62], [1.62, 0.71, 0.32], [2.52, 1.48, -0.63], [1.81, 2.69, -1.12], [1.08, 3.41, -0.49], [2.02, 2.97, -2.66], [1.59, 4.23, -2.99], [3.28, 2.89, -2.94], [-0.45, -1.04, 1.59], [-1.37, -1.86, 2.23], [-4.23, -3.28, 1.65], [-3.4, -3.1, 3.05], [-3.41, -2.42, -0.42], [-1.69, -0.98, -1.55], [2.14, -0.2, 0.78], [1.24, 1.36, 1.13], [3.42, 1.84, -0.09], [2.9, 0.84, -1.45], [1.47, 2.25, -3.25], [0.38, -0.65, 2.21], [-1.25, -2.11, 3.23]],
 "displacements": [[-0.01, -0.01, -0.01], [0.0, -0.01, 0.0], [0.03, -0.01, 0.03], [0.04, 0.0, 0.02], [0.0, -0.01, -0.03], [0.0, -0.03, 0.03], [0.01, -0.02, 0.02], [-0.01, 0.02, 0.01], [-0.01, 0.0, -0.02], [0.01, 0.0, 0.04], [-0.01, 0.02, -0.01], [0.03, -0.01, -0.01], [0.02, 0.01, -0.04], [-0.05, -0.01, -0.01], [-0.03, 0.0, 0.0], [-0.02, 0.0, 0.02], [0.01, 0.0, 0.01], [0.01, 0.06, -0.04], [-0.02, 0.02, 0.02], [0.02, 0.0, -0.02], [-0.03, -0.07, 0.0], [-0.02, 0.03, 0.02], [0.02, -0.01, -0.02], [0.01, -0.02, -0.02], [0.0, 0.0, 0.01], [-0.02, 0.01, 0.03], [0.0, -0.01, -0.03]],
 "forces": [[1.1, -0.09, -0.08], [0.29, 0.07, 0.44], [-0.56, 0.33, -1.58], [-2.46, -1.0, -2.51], [1.28, 0.19, 2.68], [0.78, 1.41, -1.45], [-0.01, -0.22, 0.34], [0.11, -1.6, 0.88], [0.8, -0.48, 0.93], [-0.31, 0.8, -2.38], [0.06, -0.17, 0.6], [-2.74, 0.34, 1.31], [0.12, -0.51, 0.28], [3.01, -0.09, -0.68], [0.55, -0.13, 0.83], [0.12, 0.58, -1.82], [-1.09, -0.08, -0.54], [-0.27, -0.09, 1.12], [0.73, 0.22, 0.32], [0.07, -0.28, 1.16], [-0.42, 1.39, -0.37], [0.33, -0.37, -0.36], [-0.46, -0.21, -0.2], [-0.41, 0.43, 0.29], [-0.27, -0.04, -0.02], [-0.5, -0.14, -0.59], [0.15, -0.26, 1.4]],
 "work": [[0.0], [0.0], [0.03], [0.07], [0.04], [0.04], [-0.01], [0.01], [0.01], [0.05], [0.01], [0.05], [0.01], [0.07], [0.01], [0.02], [0.01], [0.03], [0.0], [0.01], [0.04], [0.01], [0.0], [0.01], [0.0], [0.0], [0.02]]}

Sum of the work: 0.56 eV. Energy above the relaxed shape: 0.53 eV

C[S@](=O)COC(=O)/C=C\Oc1ccccc1:

{"atoms": ["C", "S", "O", "C", "O", "C", "O", "C", "C", "O", "C", "C", "C", "C", "C", "C", "H", "H", "H", "H", "H", "H", "H", "H", "H", "H", "H", "H"],
 "positions": [[0.17, -0.51, 3.08], [1.92, -0.33, 3.42], [2.04, 0.12, 4.83], [2.12, 1.19, 2.43], [1.83, 0.91, 1.07], [2.89, 0.57, 0.3], [4.03, 0.61, 0.68], [2.5, 0.18, -1.06], [1.28, -0.15, -1.51], [0.17, -0.2, -0.74], [-1.04, -0.27, -1.39], [-2.03, -1.03, -0.78], [-3.29, -1.1, -1.37], [-3.55, -0.42, -2.55], [-2.56, 0.35, -3.14], [-1.29, 0.44, -2.56], [-0.35, 0.35, 3.5], [0.02, -0.57, 2.0], [-0.16, -1.43, 3.56], [1.4, 1.92, 2.79], [3.14, 1.53, 2.57], [3.32, 0.09, -1.75], [1.14, -0.46, -2.54], [-1.8, -1.56, 0.13], [-3.97, -1.62, -0.96], [-4.53, -0.48, -3.0], [-2.76, 0.89, -4.05], [-0.53, 1.06, -3.0]],
 "displacements": [[0.0, 0.0, 0.0], [0.0, 0.0, 0.0], [0.0, 0.0, 0.0], [0.0, 0.0, 0.0], [0.0, 0.0, 0.0], [0.0, 0.0, 0.0], [0.0, 0.0, 0.0], [0.0, 0.0, 0.0], [0.0, 0.0, 0.0], [0.0, 0.0, 0.0], [0.0, 0.0, 0.0], [0.0, 0.0, 0.0], [0.0, 0.0, 0.0], [0.0, 0.0, 0.0], [0.0, 0.0, 0.0], [0.0, 0.0, 0.0], [0.0, 0.0, 0.0], [0.0, 0.0, 0.0], [0.0, 0.0, 0.0], [0.0, 0.0, 0.0], [0.0, 0.0, 0.0], [0.0, 0.0, 0.0], [0.0, 0.0, 0.0], [0.0, 0.0, 0.0], [0.09, 0.08, -0.06], [0.0, 0.0, 0.0], [0.0, 0.0, 0.0], [0.0, 0.0, 0.0]],
 "forces": [[-0.01, -0.01, -0.01], [0.01, 0.0, -0.02], [0.0, 0.0, 0.03], [-0.01, 0.0, 0.01], [0.0, 0.0, -0.02], [0.03, 0.0, 0.02], [-0.04, 0.0, -0.01], [0.01, -0.01, -0.03], [0.01, 0.0, 0.03], [0.02, 0.0, 0.0], [-0.01, -0.03, 0.03], [0.03, 0.08, -0.1], [4.72, 3.64, -2.86], [0.14, 0.06, 0.0], [-0.04, 0.01, -0.02], [-0.01, -0.01, 0.0], [-0.01, 0.0, 0.0], [0.0, 0.0, 0.0], [0.01, 0.01, 0.0], [0.01, 0.0, -0.01], [0.0, 0.0, 0.0], [-0.01, 0.0, 0.01], [0.0, 0.0, -0.01], [0.0, -0.01, 0.02], [-4.84, -3.73, 2.93], [-0.02, -0.01, 0.0], [0.01, 0.0, 0.01], [0.0, 0.0, 0.0]],
 "work": [[0.0], [0.0], [0.0], [0.0], [0.0], [0.0], [0.0], [0.0], [0.0], [0.0], [0.0], [0.0], [0.0], [0.0], [0.0], [0.0], [0.0], [0.0], [0.0], [0.0], [0.0], [0.0], [0.0], [0.0], [0.45], [0.0], [0.0], [0.0]]}

Sum of the work: 0.45 eV. Energy above the relaxed shape: 0.39 eV

C[Si](C)(C)CC(=O)O/N=C\C#N:

{"atoms": ["C", "Si", "C", "C", "C", "C", "O", "O", "N", "C", "C", "N", "H", "H", "H", "H", "H", "H", "H", "H", "H", "H", "H", "H"],
 "positions": [[-1.15, 2.04, 1.4], [-0.27, 0.4, 1.25], [-0.35, -0.53, 2.89], [1.41, 0.55, 0.63], [-1.31, -0.7, 0.1], [-1.23, -0.16, -1.34], [-1.83, 0.71, -1.87], [-0.1, -0.79, -1.93], [0.13, -0.29, -3.21], [1.22, -0.83, -3.68], [2.05, -1.76, -3.0], [2.73, -2.52, -2.43], [-2.11, 1.95, 1.86], [-0.57, 2.7, 2.04], [-1.28, 2.48, 0.48], [-1.3, -0.65, 3.22], [0.18, -1.51, 2.83], [0.27, 0.06, 3.63], [1.9, -0.42, 0.39], [2.07, 1.08, 1.32], [1.41, 1.1, -0.33], [-0.97, -1.71, 0.06], [-2.37, -0.69, 0.37], [1.46, -0.53, -4.68]],
 "displacements": [[-0.01, 0.01, -0.01], [0.04, 0.02, -0.02], [-0.05, -0.01, -0.01], [-0.01, -0.01, 0.03], [0.0, -0.01, 0.05], [-0.03, 0.0, -0.02], [0.01, 0.02, -0.02], [0.01, 0.0, 0.01], [-0.01, 0.01, 0.01], [0.02, 0.0, 0.01], [0.02, 0.01, -0.02], [0.01, 0.01, 0.01], [0.02, 0.01, 0.0], [-0.01, -0.01, 0.01], [-0.01, -0.01, 0.05], [0.01, 0.04, -0.05], [-0.02, -0.02, 0.02], [0.03, 0.0, -0.03], [0.02, -0.02, -0.01], [0.02, -0.02, 0.01], [-0.01, -0.03, 0.0], [-0.02, 0.0, -0.04], [-0.01, -0.04, 0.02], [-0.02, 0.0, 0.01]],
 "forces": [[1.16, -0.7, 1.69], [-1.7, -0.91, 0.92], [4.67, 0.64, -0.55], [1.52, -0.3, -1.35], [-0.46, 1.02, -1.72], [0.69, -0.31, 1.16], [-0.13, -0.21, 0.06], [-0.59, 0.53, -0.41], [1.02, -0.94, 0.23], [-1.11, 0.68, 0.17], [0.27, -0.49, 0.54], [-0.26, 0.34, -0.29], [-0.74, -0.28, 0.3], [0.03, 0.03, -0.13], [-0.22, 1.0, -1.94], [-2.84, -0.37, 1.18], [-0.63, 0.67, -0.12], [-0.98, -0.57, -0.57], [-0.46, 0.5, 0.31], [0.04, 0.13, 0.12], [0.0, -0.07, 0.42], [0.37, -0.62, 0.23], [0.08, 0.14, 0.16], [0.24, 0.08, -0.4]],
 "work": [[0.02], [0.05], [0.12], [0.03], [0.05], [0.02], [0.0], [0.01], [0.01], [0.01], [0.01], [0.0], [0.01], [0.0], [0.05], [0.05], [0.0], [0.01], [0.01], [0.0], [0.0], [0.01], [0.0], [0.0]]}

Sum of the work: 0.46 eV. Energy above the relaxed shape: 0.45 eV